# Calculated conformers (isolated molecules, atoms numbered as in the SMILES, hydrogens last, from a machine-learned potential, ±0.4 kJ/mol)

## O=C(C(=O)[C@H]1CO1)C1CCC1

conformer	shape	relative energy (kJ/mol)
1	O1-C2-C3-O4 -123°; C2-C3-C5-C6 -37°; O1-C2-C8-C9 -5°	0.00
2	O1-C2-C3-O4 -123°; C2-C3-C5-C6 -37°; O1-C2-C8-C9 -5°	0.74
3	O1-C2-C3-O4 178°; C2-C3-C5-C6 139°; O1-C2-C8-C9 3°	2.33
4	O1-C2-C3-O4 -121°; C2-C3-C5-C6 -36°; O1-C2-C8-C9 95°	3.13
5	O1-C2-C3-O4 -109°; C2-C3-C5-C6 -37°; O1-C2-C8-C9 95°	4.87

## COCC/C(O)=C/P(C)C

conformer	shape	relative energy (kJ/mol)
1	C1-O2-C3-C4 -177°; O2-C3-C4-C5 64°; C3-C4-C5-O6 59°; C4-C5-O6-H18 -179°; C5-C7-P8-C9 -128°	0.00
2	C1-O2-C3-C4 -179°; O2-C3-C4-C5 -179°; C3-C4-C5-O6 -64°; C4-C5-O6-H18 179°; C5-C7-P8-C9 -129°	0.59
3	C1-O2-C3-C4 -176°; O2-C3-C4-C5 67°; C3-C4-C5-O6 -56°; C4-C5-O6-H18 16°; C5-C7-P8-C9 -68°; hydrogen bond O6-H···O2 1.87 Å	6.30
4	C1-O2-C3-C4 176°; O2-C3-C4-C5 -67°; C3-C4-C5-O6 55°; C4-C5-O6-H18 -13°; C5-C7-P8-C9 -65°; hydrogen bond O6-H···O2 1.88 Å	7.19

## COCC/C(O)=C\P(C)C

conformer	shape	relative energy (kJ/mol)
1	C1-O2-C3-C4 -175°; O2-C3-C4-C5 69°; C3-C4-C5-O6 -54°; C4-C5-O6-H18 12°; C5-C7-P8-C9 129°; hydrogen bond O6-H···O2 1.87 Å	0.00
2	C1-O2-C3-C4 83°; O2-C3-C4-C5 66°; C3-C4-C5-O6 -51°; C4-C5-O6-H18 15°; C5-C7-P8-C9 127°; hydrogen bond O6-H···O2 1.86 Å	6.28
3	C1-O2-C3-C4 -80°; O2-C3-C4-C5 -68°; C3-C4-C5-O6 -76°; C4-C5-O6-H18 176°; C5-C7-P8-C9 -112°	10.41

## CC(=O)[C@H]1C[C@H]2SCCCC[C@]2(C)CCS1

conformer	shape	relative energy (kJ/mol)
1	C1-C2-C4-C5 153°	0.00
2	C1-C2-C4-C5 -51°	8.37
3	C1-C2-C4-C5 170°	16.18
4	C1-C2-C4-C5 148°	18.29

## CC(=O)[C@H]1C[C@H]2SCCCC[C@@]2(C)CCS1

conformer	shape	relative energy (kJ/mol)
1	C1-C2-C4-C5 165°	0.00
2	C1-C2-C4-C5 -68°	4.99
3	C1-C2-C4-C5 154°	7.99
4	C1-C2-C4-C5 -60°	10.29
5	C1-C2-C4-C5 -63°	12.28

## CC(=O)[C@H]1C[C@@H]2SCCCC[C@]2(C)CCS1

conformer	shape	relative energy (kJ/mol)
1	C1-C2-C4-C5 157°	0.00
2	C1-C2-C4-C5 157°	4.88
3	C1-C2-C4-C5 -64°	11.33
4	C1-C2-C4-C5 -77°	12.71
5	C1-C2-C4-C5 -56°	16.74